**Calculated reaction energies (gas phase, 298.15 K, machine-learned potential, ±0.6 kcal/mol)**

reaction	type	reaction enthalpy (kcal/mol)	ΔG (kcal/mol)
CC#CCC(O)(O)C(F)F + methane, C -> CC#CC + CC(O)(O)C(F)F	exchange of groups with methane	2.1	0.8
CC#CCC(O)(O)C(F)F + hydrogen, [H][H] -> CC=CCC(O)(O)C(F)F	hydrogenation of the C#C bond to C=C	-39.6	-29.9
CC#CCC(O)(O)C(F)F -> CC#CCC(O)=C(F)F + water, O	loss of water	27.3	15.5
CC#CCC(O)(O)C(F)F + chlorine, ClCl -> CC#CCC(O)(O)C(F)(F)Cl + hydrogen chloride, Cl	chlorination of a saturated carbon	-28.9	-27.8
CC(=O)C(C)(O)O + hydrogen cyanide, C#N -> CC(O)(O)C(C)(O)C#N	addition of hydrogen cyanide to the carbonyl group	-13.0	-0.9
CC(=O)C(C)(O)O + methane, C -> ethane, CC + CC(=O)C(O)O	exchange of groups with methane	8.6	7.3
CC(=O)C(C)(O)O + hydroxylamine, NO -> CC(=NO)C(C)(O)O + water, O	oxime formation	-10.4	-8.9
CC(=O)C(C)(O)O + chlorine, ClCl -> CC(=O)C(O)(O)CCl + hydrogen chloride, Cl	chlorination of a saturated carbon	-27.0	-26.4
CC(=O)C(O)(O)CBr + hydrogen chloride, Cl -> CC(=O)C(O)(O)CCl + hydrogen bromide, Br	exchange of bromine for chlorine	2.2	2.1
CC(=O)C(O)(O)CBr + chlorine, ClCl -> CC(=O)C(O)(O)C(Cl)Br + hydrogen chloride, Cl	chlorination of a saturated carbon	-24.6	-23.7
CC(=O)C(O)(O)CBr + hydrogen cyanide, C#N -> CC(O)(C#N)C(O)(O)CBr	addition of hydrogen cyanide to the carbonyl group	-12.1	0.0
CC(=O)C(O)(O)CBr + chlorine, ClCl -> O=C(CCl)C(O)(O)CBr + hydrogen chloride, Cl	chlorination of a saturated carbon	-22.8	-22.1
CC(=O)C(O)(O)CC(F)F + chlorine, ClCl -> O=C(CCl)C(O)(O)CC(F)F + hydrogen chloride, Cl	chlorination of a saturated carbon	-22.8	-22.1
CC(=O)C(O)(O)CC(F)F + chlorine, ClCl -> CC(=O)C(O)(O)C(Cl)C(F)F + hydrogen chloride, Cl	chlorination of a saturated carbon	-25.4	-24.5
CC(=O)C(O)(O)CC(F)F + hydroxylamine, NO -> CC(=NO)C(O)(O)CC(F)F + water, O	oxime formation	-8.4	-7.3
CC(=O)C(O)(O)CC(F)F + methanol, CO -> COC(C)(O)C(O)(O)CC(F)F	addition of methanol to the carbonyl group	-10.8	3.0
CC(=O)C(O)(O)CS(C)=O + methylamine, CN -> CN=C(C)C(O)(O)CS(C)=O + water, O	imine formation with methylamine	-3.0	-1.4
CC(=O)C(O)(O)CS(C)=O + water, O -> CS(=O)CC(O)(O)C(C)(O)O	hydration of the carbonyl group	-8.8	3.8
CC(=O)C(O)(O)CS(C)=O + methane, C -> CC(=O)C(C)(O)O + dimethyl sulfoxide, CS(C)=O	exchange of groups with methane	3.9	1.2
CC(=O)C(O)(O)CS(C)=O + hydroxylamine, NO -> CC(=NO)C(O)(O)CS(C)=O + water, O	oxime formation	-11.2	-9.6
CC(=O)CC(O)(O)CNC(C)=O -> CC(=O)CC(O)=CNC(C)=O + water, O	loss of water	15.4	3.0
CC(=O)CC(O)(O)CNC(C)=O + water, O -> CC(=O)NCC(O)(O)CC(C)(O)O	hydration of the carbonyl group	-8.0	4.5
CC(=O)CC(O)(O)CNC(C)=O + hydrogen cyanide, C#N -> CC(=O)NCC(O)(O)CC(C)(O)C#N	addition of hydrogen cyanide to the carbonyl group	-13.6	-1.3
CC(=O)CC(O)(O)CNC(C)=O + hydrogen, [H][H] -> CC(=O)NCC(O)(O)CC(C)O	hydrogenation of the C=O bond	-13.9	-4.8
CC(=O)CC(O)(O)C[SiH3] + methane, C -> CC(=O)CC(O)O + CC[SiH3]	exchange of groups with methane	9.3	6.5
CC(=O)CC(O)(O)C[SiH3] + methane, C -> CC(=O)CC(C)(O)O + C[SiH3]	exchange of groups with methane	0.4	-1.2
CC(=O)CC(O)(O)C[SiH3] + hydrogen, [H][H] -> CC(O)CC(O)(O)C[SiH3]	hydrogenation of the C=O bond	-12.2	-3.2
CC(=O)CC(O)(O)C[SiH3] + hydrogen cyanide, C#N -> CC(O)(C#N)CC(O)(O)C[SiH3]	addition of hydrogen cyanide to the carbonyl group	-11.0	1.1
CC(=O)CCC(O)(O)B(O)O + chlorine, ClCl -> O=C(CCl)CCC(O)(O)B(O)O + hydrogen chloride, Cl	chlorination of a saturated carbon	-22.5	-21.8
CC(=O)CCC(O)(O)B(O)O + chlorine, ClCl -> CC(=O)C(Cl)CC(O)(O)B(O)O + hydrogen chloride, Cl	chlorination of a saturated carbon	-26.4	-25.1
CC(=O)CCC(O)(O)B(O)O + hydrogen, [H][H] -> CC(O)CCC(O)(O)B(O)O	hydrogenation of the C=O bond	-11.4	-2.1
CC(=O)CCC(O)(O)B(O)O + methane, C -> CC(O)(O)B(O)O + 2-butanone, CCC(C)=O	exchange of groups with methane	5.7	2.3